Reaction enthalpies from bond strengths, calculated (isolated molecules, 298.15 K, bond dissociation enthalpies in kcal/mol, ±0.5 kcal/mol)

CC(C)(CC=O)[N+](=O)[O-] + [H][H] → O=[NH+][O-] + CC(C)CC=O
Broken: N-C in CC(C)(CC=O)[N+](=O)[O-] 60.3, H-H in [H][H] 104.1
Formed: N-H in O=[NH+][O-] 70.4, C-H in CC(C)CC=O 96.6
ΔH = 164.4 - 167.0 = -2.6 kcal/mol

Cc1cccc(C=O)c1 + ClCl → Cl + Cc1cccc(C=O)c1Cl
Broken: H-C in Cc1cccc(C=O)c1 113.2, Cl-Cl in ClCl 57.8
Formed: H-Cl in Cl 103.0, C-Cl in Cc1cccc(C=O)c1Cl 95.9
ΔH = 171.0 - 198.9 = -27.9 kcal/mol

N#Cc1nccc(F)n1 + Cl → Fc1ccnc(Cl)n1 + C#N
Broken: C-C in N#Cc1nccc(F)n1 124.3, Cl-H in Cl 103.0
Formed: C-Cl in Fc1ccnc(Cl)n1 93.4, C-H in C#N 126.3
ΔH = 227.3 - 219.7 = 7.6 kcal/mol

CC#CC1CC1C(C)=O + CCl → CC(=O)C1CC1C + CC#CCl
Broken: C-C in CC#CC1CC1C(C)=O 134.1, C-Cl in CCl 83.6
Formed: C-C in CC(=O)C1CC1C 99.6, C-Cl in CC#CCl 109.7
ΔH = 217.7 - 209.3 = 8.4 kcal/mol